Calculated positions (Å), relaxed molecules. Atoms in the order of the SMILES, hydrogens last

COc1ccc(C/N=C\CC(C)=O)cc1:

atom x y z
C1 0.67 -0.73 4.03
O2 0.19 -1.62 3.04
C3 0.46 -1.30 1.75
C4 -0.02 -2.19 0.78
C5 0.19 -1.94 -0.56
C6 0.88 -0.80 -0.98
C7 1.11 -0.56 -2.46
N8 1.30 0.84 -2.81
C9 0.32 1.65 -2.68
C10 -1.06 1.33 -2.17
C11 -1.25 1.87 -0.76
C12 -2.16 1.07 0.13
O13 -0.72 2.90 -0.40
C14 1.36 0.08 -0.02
C15 1.15 -0.16 1.34
H16 0.35 -1.15 4.98
H17 0.23 0.26 3.91
H18 1.75 -0.66 4.01
H19 -0.56 -3.07 1.11
H20 -0.20 -2.63 -1.30
H21 0.27 -0.99 -3.02
H22 2.00 -1.10 -2.78
H23 0.51 2.68 -2.93
H24 -1.79 1.84 -2.80
H25 -1.28 0.27 -2.20
H26 -1.68 0.11 0.35
H27 -2.34 1.61 1.06
H28 -3.10 0.86 -0.37
H29 1.88 0.97 -0.32
H30 1.53 0.55 2.06

Bonds of each atom but hydrogen, with their lengths:
C1: O2 1.42, H16 1.09, H17 1.09, H18 1.08
O2: C1 1.42, C3 1.36
C3: O2 1.36, C4 1.40, C15 1.39
C4: C3 1.40, C5 1.38, H19 1.08
C5: C4 1.38, C6 1.40, H20 1.08
C6: C5 1.40, C7 1.52, C14 1.39
C7: C6 1.52, N8 1.46, H21 1.10, H22 1.09
N8: C7 1.46, C9 1.28
C9: N8 1.28, C10 1.51, H23 1.08
C10: C9 1.51, C11 1.52, H24 1.09, H25 1.08
C11: C10 1.52, C12 1.50, O13 1.21
C12: C11 1.50, H26 1.10, H27 1.09, H28 1.09
O13: C11 1.21
C14: C6 1.39, C15 1.40, H29 1.07
C15: C3 1.39, C14 1.40, H30 1.08

Double bonds: N8=C9, C11=O13
Aromatic bonds: C3:C4, C3:C15, C4:C5, C5:C6, C6:C14, C14:C15

CS(=O)(=O)CC(=O)/C=C\OC(F)(F)F:

atom x y z
C1 -2.29 -2.10 -0.19
S2 -1.24 -1.05 0.74
O3 -1.61 0.31 0.47
O4 -1.18 -1.53 2.09
C5 0.37 -1.33 0.02
C6 0.45 -0.75 -1.38
O7 0.11 -1.44 -2.32
C8 0.89 0.64 -1.61
C9 1.22 1.58 -0.73
O10 1.25 1.36 0.62
C11 1.36 2.47 1.40
F12 1.34 2.07 2.65
F13 2.50 3.12 1.16
F14 0.36 3.32 1.19
H15 -2.03 -3.14 0.00
H16 -3.30 -1.89 0.16
H17 -2.20 -1.87 -1.25
H18 0.52 -2.40 -0.04
H19 1.07 -0.88 0.72
H20 0.91 0.92 -2.65
H21 1.49 2.58 -1.04

Bonds of each atom but hydrogen, with their lengths:
C1: S2 1.75, H15 1.09, H16 1.09, H17 1.09
S2: C1 1.75, O3 1.44, O4 1.43, C5 1.79
O3: S2 1.44
O4: S2 1.43
C5: S2 1.79, C6 1.52, H18 1.08, H19 1.09
C6: C5 1.52, O7 1.21, C8 1.48
O7: C6 1.21
C8: C6 1.48, C9 1.33, H20 1.08
C9: C8 1.33, O10 1.37, H21 1.08
O10: C9 1.37, C11 1.36
C11: O10 1.36, F12 1.31, F13 1.33, F14 1.33
F12: C11 1.31
F13: C11 1.33
F14: C11 1.33

Double bonds: S2=O3, S2=O4, C6=O7, C8=C9

CC[C@@H]1COC(=O)[C@H]1F:

atom x y z
C1 1.54 -0.69 1.65
C2 0.15 -0.84 1.04
C3 0.04 -0.18 -0.32
C4 0.21 1.33 -0.32
O5 -0.44 1.81 -1.51
C6 -1.32 0.89 -1.96
O7 -1.97 1.01 -2.95
C8 -1.32 -0.29 -0.98
F9 -1.52 -1.48 -1.63
H10 2.30 -1.10 0.99
H11 1.61 -1.20 2.61
H12 1.78 0.36 1.83
H13 -0.09 -1.90 0.94
H14 -0.60 -0.41 1.71
H15 0.77 -0.62 -1.01
H16 1.25 1.66 -0.36
H17 -0.27 1.78 0.55
H18 -2.13 -0.15 -0.26

Bonds of each atom but hydrogen, with their lengths:
C1: C2 1.53, H10 1.09, H11 1.09, H12 1.09
C2: C1 1.53, C3 1.52, H13 1.09, H14 1.09
C3: C2 1.52, C4 1.52, C8 1.52, H15 1.10
C4: C3 1.52, O5 1.44, H16 1.09, H17 1.09
O5: C4 1.44, C6 1.35
C6: O5 1.35, O7 1.19, C8 1.53
O7: C6 1.19
C8: C3 1.52, C6 1.53, F9 1.37, H18 1.09
F9: C8 1.37

Double bond: C6=O7